Calculated conformers (isolated molecules, atoms numbered as in the SMILES, hydrogens last, from a machine-learned potential, ±0.4 kJ/mol)

CN(c1ccccc1)[C@@H]1Cc2cscc2C[C@@](B(O)O)(N(C)C)N1:

| conformer | shape | energy above the lowest (kJ/mol) |
| --- | --- | --- |
| 1 | C1-N2-C3-C4 -168°; C1-N2-C9-C10 80°; C16-C17-B18-O19 90°; C17-B18-O19-H40 6°; C17-B18-O20-H41 13°; hydrogen bond O19-H···N21 2.13 Å | 0.00 |
| 2 | C1-N2-C3-C4 174°; C1-N2-C9-C10 55°; C16-C17-B18-O19 75°; C17-B18-O19-H40 9°; C17-B18-O20-H41 178°; hydrogen bond O19-H···N21 2.24 Å | 8.89 |
| 3 | C1-N2-C3-C4 10°; C1-N2-C9-C10 64°; C16-C17-B18-O19 -153°; C17-B18-O19-H40 -178°; C17-B18-O20-H41 -4° | 9.25 |
| 4 | C1-N2-C3-C4 -146°; C1-N2-C9-C10 -149°; C16-C17-B18-O19 74°; C17-B18-O19-H40 8°; C17-B18-O20-H41 179° | 10.30 |

C#CC/C=C(/C1CC1)[S@@](C)=O:

| conformer | shape | energy above the lowest (kJ/mol) |
| --- | --- | --- |
| 1 | C2-C3-C4-C5 -96°; C4-C5-C6-C7 -1°; C4-C5-S9-C10 99° | 0.00 |
| 2 | C2-C3-C4-C5 -100°; C4-C5-C6-C7 16°; C4-C5-S9-C10 90° | 3.70 |
| 3 | C2-C3-C4-C5 135°; C4-C5-C6-C7 16°; C4-C5-S9-C10 96° | 6.73 |
| 4 | C2-C3-C4-C5 -115°; C4-C5-C6-C7 38°; C4-C5-S9-C10 124° | 6.80 |